Conformers, computed (isolated molecules, atoms numbered as in the SMILES, hydrogens last, machine-learned potential, ±0.1 kcal/mol):

**C#COB(O)c1cc2nc(P(C)C)ccc2[nH]1**

| conformer | shape | relative energy (kcal/mol) |
| --- | --- | --- |
| 1 | C2-O3-B4-O5 0°; O3-B4-O5-H19 0°; O3-B4-C6-C7 1°; N9-C10-P11-C12 -49° | 0.00 |
| 2 | C2-O3-B4-O5 0°; O3-B4-O5-H19 0°; O3-B4-C6-C7 0°; N9-C10-P11-C12 -14° | 0.47 |
| 3 | C2-O3-B4-O5 0°; O3-B4-O5-H19 0°; O3-B4-C6-C7 180°; N9-C10-P11-C12 -13° | 0.87 |
| 4 | C2-O3-B4-O5 0°; O3-B4-O5-H19 -180°; O3-B4-C6-C7 -179°; N9-C10-P11-C12 52° | 2.04 |
| 5 | C2-O3-B4-O5 1°; O3-B4-O5-H19 180°; O3-B4-C6-C7 179°; N9-C10-P11-C12 -43° | 2.72 |

**C#COB(O)c1cccnn1**

| conformer | shape | relative energy (kcal/mol) |
| --- | --- | --- |
| 1 | C2-O3-B4-O5 -1°; O3-B4-O5-H13 -180°; O3-B4-C6-C7 -1°; hydrogen bond O5-H···N11 2.25 Å | 0.00 |
| 2 | C2-O3-B4-O5 -180°; O3-B4-O5-H13 -180°; O3-B4-C6-C7 0°; hydrogen bond O5-H···N11 2.11 Å | 1.67 |
| 3 | C2-O3-B4-O5 0°; O3-B4-O5-H13 0°; O3-B4-C6-C7 -179° | 3.37 |
| 4 | C2-O3-B4-O5 177°; O3-B4-O5-H13 0°; O3-B4-C6-C7 174° | 6.52 |

**C#COB(O)c1coc(C#Cc2cncnc2)c1**

| conformer | shape | relative energy (kcal/mol) |
| --- | --- | --- |
| 1 | C2-O3-B4-O5 0°; O3-B4-O5-H20 0°; O3-B4-C6-C7 0° | 0.00 |
| 2 | C2-O3-B4-O5 0°; O3-B4-O5-H20 0°; O3-B4-C6-C7 179° | 0.04 |
| 3 | C2-O3-B4-O5 179°; O3-B4-O5-H20 0°; O3-B4-C6-C7 0° | 1.38 |
| 4 | C2-O3-B4-O5 -180°; O3-B4-O5-H20 0°; O3-B4-C6-C7 0° | 1.96 |

**C#COB(OC/C=N/c1ccsc1)c1onnc1C(F)(F)F**

| conformer | shape | relative energy (kcal/mol) |
| --- | --- | --- |
| 1 | C2-O3-B4-O5 -3°; O3-B4-O5-C6 176°; B4-O5-C6-C7 -150°; O5-C6-C7-N8 138°; C7-N8-C9-C10 15° | 0.00 |
| 2 | C2-O3-B4-O5 2°; O3-B4-O5-C6 8°; B4-O5-C6-C7 107°; O5-C6-C7-N8 -139°; C7-N8-C9-C10 12° | 0.92 |
| 3 | C2-O3-B4-O5 -6°; O3-B4-O5-C6 -3°; B4-O5-C6-C7 93°; O5-C6-C7-N8 -147°; C7-N8-C9-C10 -10° | 0.92 |

**C#COB(OC/C=N\c1ccsc1)c1onnc1C(F)(F)F**

| conformer | shape | relative energy (kcal/mol) |
| --- | --- | --- |
| 1 | C2-O3-B4-O5 176°; O3-B4-O5-C6 9°; B4-O5-C6-C7 120°; O5-C6-C7-N8 -61°; C7-N8-C9-C10 100° | 0.00 |
| 2 | C2-O3-B4-O5 5°; O3-B4-O5-C6 -172°; B4-O5-C6-C7 124°; O5-C6-C7-N8 -95°; C7-N8-C9-C10 -101° | 0.11 |
| 3 | C2-O3-B4-O5 15°; O3-B4-O5-C6 8°; B4-O5-C6-C7 -93°; O5-C6-C7-N8 -168°; C7-N8-C9-C10 -68° | 2.23 |
| 4 | C2-O3-B4-O5 2°; O3-B4-O5-C6 -10°; B4-O5-C6-C7 -125°; O5-C6-C7-N8 90°; C7-N8-C9-C10 107° | 2.53 |

**C#CO/C(=N/O)[C@]1(C(N)=O)OCC[C@@H]1[C@@H](O)C(F)(F)F**

| conformer | shape | relative energy (kcal/mol) |
| --- | --- | --- |
| 1 | C2-O3-C4-N5 -8°; C4-N5-O6-H22 172°; O3-C4-C7-C8 131°; C4-C7-C8-N9 -58°; C7-C8-N9-H23 -167° | 0.00 |
| 2 | C2-O3-C4-N5 -6°; C4-N5-O6-H22 171°; O3-C4-C7-C8 148°; C4-C7-C8-N9 -67°; C7-C8-N9-H23 -20° | 0.16 |
| 3 | C2-O3-C4-N5 1°; C4-N5-O6-H22 -18°; O3-C4-C7-C8 -39°; C4-C7-C8-N9 -82°; C7-C8-N9-H23 -178°; hydrogen bond O6-H···O11 1.73 Å; hydrogen bond O16-H···O6 2.05 Å | 0.79 |
| 4 | C2-O3-C4-N5 0°; C4-N5-O6-H22 -175°; O3-C4-C7-C8 97°; C4-C7-C8-N9 61°; C7-C8-N9-H23 -177°; hydrogen bond N9-H···O6 2.00 Å; hydrogen bond O16-H···O11 2.14 Å | 2.09 |